**Computed electron affinities of radicals (isolated molecules, 298.15 K, ±0.6 kcal/mol)**

radical: anion, electron affinity (kcal/mol)
- [CH2]C(=O)Nc1cccnc1C(C)C: [CH2-]C(=O)Nc1cccnc1C(C)C, 48.1
- C[N]c1cccnc1C(=O)OC: C[N-]c1cccnc1C(=O)OC, 49.2
- [CH2]C(=O)c1ccc2cccc(C=O)c2c1: [CH2-]C(=O)c1ccc2cccc(C=O)c2c1, 53.5
- CC(=O)[N]c1cccnc1C(C)C: CC(=O)[N-]c1cccnc1C(C)C, 66.6
- CSc1nc([O])cc(N(C)C)n1: CSc1nc([O-])cc(N(C)C)n1, 74.3